**Geometry (computed, isolated molecules, Å, at the energy minimum)**

NCn1nc(C(F)(F)F)c2c1[C@@H](S(N)(=O)=O)CCC2, C9H13F3N4O2S:

32
NCn1nc(C(F)(F)F)c2c1[C@@H](S(N)(=O)=O)CCC2 C9H13F3N4O2S
C 0.1128 -0.8813 -2.1143
S -2.2242 -0.6373 -0.6429
H 0.8010 0.6130 -3.4885
H -0.4808 1.1623 -2.4210
C 1.6821 1.2332 1.1198
H -0.5698 -1.3140 -2.8450
F 3.1023 2.3990 2.5792
O -2.6921 -0.9684 0.6693
F 2.1332 3.5289 1.0221
C 0.4328 0.5729 -2.4637
H -0.7630 -2.0517 1.9135
H 2.4718 0.8141 -1.7766
H -0.9803 0.0856 3.8792
C 1.1653 0.7892 -0.1083
F 3.7295 2.1788 0.5263
H -3.5174 -2.3494 -1.2004
O -2.4194 0.6672 -1.1871
H 1.4969 2.2590 -1.6250
N 0.3544 -0.3390 1.6094
C 2.6630 2.3342 1.3292
H -2.1105 -0.3322 2.7539
N -1.3558 -0.6753 3.3311
C 1.4728 1.1746 -1.5187
H 1.0300 -1.4740 -2.1466
C -0.4748 -1.0604 -0.7053
C 0.3024 -0.2254 0.2532
N -2.8817 -1.7296 -1.6814
H -0.4655 -2.1153 -0.4239
N 1.1904 0.5521 2.1491
C -0.3355 -1.2626 2.5241
H -3.3103 -1.2715 -2.4727
H 0.4407 -1.6764 3.1622

Rotational constants (GHz): 0.592, 0.246, 0.197

NCn1ncc(N(N)CO)c1C(=O)OC(F)(F)F, C7H10F3N5O3:

28
NCn1ncc(N(N)CO)c1C(=O)OC(F)(F)F C7H10F3N5O3
H 2.9468 -2.6412 -2.1004
H 0.7161 0.1901 -2.6811
H 2.0417 -0.1264 -1.7793
F -1.2128 3.7904 -0.9925
C -0.8715 1.0295 -0.5348
C 1.0343 -2.8259 -1.9314
H 1.0428 1.4598 3.1512
N 0.5827 -1.4904 -1.6515
F -2.5034 3.8090 0.7218
H -1.7553 1.0181 2.4420
N -0.3304 -0.2409 1.5794
O -1.4341 1.9872 0.3050
H 0.3871 -3.5240 -1.4068
H 0.1276 2.4178 2.1735
H -0.7998 -0.0029 3.5303
C -0.7597 0.6555 2.6688
N 0.2247 -1.3947 1.9329
C -0.2838 -0.0580 0.2170
H 1.1373 -2.9354 0.8478
O -0.8993 1.1343 -1.7282
F -3.0719 2.7090 -1.0316
N 0.1029 1.7625 2.9399
C -2.0525 3.0653 -0.2738
N 1.3487 -0.5457 -2.3928
H 0.9441 -2.9689 -3.0058
C 0.3471 -1.1924 -0.3114
C 0.6373 -1.9842 0.8111
O 2.3534 -3.0975 -1.4993

Rotational constants (GHz): 0.691, 0.270, 0.211

NCn1ncc(/N=C\c2ccc(C=O)cc2)c1S, C12H12N4OS:

30
NCn1ncc(/N=C\c2ccc(C=O)cc2)c1S C12H12N4OS
C -0.0029 -1.8454 0.5943
N -1.5666 2.2705 -1.2636
H 1.4882 -5.1636 -1.1327
H -0.8141 4.3979 -2.7040
C 1.7362 -3.4799 0.2434
N -0.2953 1.0543 1.7896
H 0.8469 0.2656 -0.9648
C -2.3224 3.1867 -2.1084
H -0.9957 -1.4721 0.3869
H 2.7182 -1.1509 2.4970
C -1.5773 2.1875 0.0812
C 0.3487 0.0367 2.2206
H -2.4193 2.6912 -3.0697
H -2.0216 2.6942 2.2040
H -3.3099 3.2984 -1.6645
H -1.6382 4.9687 -1.4097
C 0.0157 0.9250 -0.7856
C 2.5576 -2.8109 1.1507
C 0.4554 -2.9999 -0.0241
C 0.8206 -1.1626 1.4914
N -1.7330 4.4835 -2.2917
H -0.1820 -3.5352 -0.7165
C 2.0937 -1.6675 1.7799
C -0.5799 1.2930 0.4488
H 0.5721 0.0424 3.2854
N -0.5764 1.5222 -1.8088
S -2.6654 3.0932 1.0951
C 2.2085 -4.7093 -0.4293
H 3.5431 -3.2059 1.3527
O 3.2952 -5.2079 -0.2476

Rotational constants (GHz): 0.931, 0.164, 0.148

NCn1ncc(O)n1, C3H6N4O:

14
NCn1ncc(O)n1 C3H6N4O
N 0.0454 -1.0160 0.3527
H 2.1234 -0.1511 -0.9233
C 1.4058 0.6530 -0.7913
N 1.8872 1.5667 0.2040
H -1.0813 -2.6506 1.6443
H 1.2569 1.1747 -1.7313
H 2.0231 1.0964 1.0876
N -1.0235 0.5447 -0.8558
C -1.9406 -0.2076 -0.2443
N 0.1285 0.0186 -0.4883
C -1.2614 -1.1739 0.5039
H 1.2323 2.3232 0.3453
H -2.9931 -0.0378 -0.3694
O -1.8027 -2.1402 1.2658

Rotational constants (GHz): 5.211, 1.412, 1.213